Effects of one substituent (calculated, gas phase, 298.15 K, ±3 kJ/mol)

**Bond dissociation enthalpy**

| substituent | molecule | product | bond dissociation enthalpy (kJ/mol) |
| --- | --- | --- | --- |
| 2-hydroxyethyl | O=C(Cc1ccc(F)cc1)NCCCO | O=[C]NCCCO + [CH2]c1ccc(F)cc1 | 315 |
| H | CNC(=O)Cc1ccc(F)cc1 | CN[C]=O + [CH2]c1ccc(F)cc1 | 318 |
| methyl | CCNC(=O)Cc1ccc(F)cc1 | CCN[C]=O + [CH2]c1ccc(F)cc1 | 319 |
| acetoxy | CC(=O)OCNC(=O)Cc1ccc(F)cc1 | CC(=O)OCN[C]=O + [CH2]c1ccc(F)cc1 | 322 |
| dihydroxyboryl | O=C(Cc1ccc(F)cc1)NCB(O)O | O=[C]NCB(O)O + [CH2]c1ccc(F)cc1 | 323 |
| acetamido | CC(=O)NCNC(=O)Cc1ccc(F)cc1 | CC(=O)NCN[C]=O + [CH2]c1ccc(F)cc1 | 325 |

| substituent | molecule | product | bond dissociation enthalpy (kJ/mol) |
| --- | --- | --- | --- |
| methoxy | COc1cccc2ccc(S(C)(=O)=O)cc12 | COc1cccc2c[c]c(S(C)(=O)=O)cc12 + [H] | 479 |
| methyl | Cc1cccc2ccc(S(C)(=O)=O)cc12 | Cc1cccc2c[c]c(S(C)(=O)=O)cc12 + [H] | 479 |
| dimethylamino | CN(C)c1cccc2ccc(S(C)(=O)=O)cc12 | CN(C)c1cccc2c[c]c(S(C)(=O)=O)cc12 + [H] | 479 |
| vinyl | C=Cc1cccc2ccc(S(C)(=O)=O)cc12 | C=Cc1cccc2c[c]c(S(C)(=O)=O)cc12 + [H] | 479 |
| tert-butyl | CC(C)(C)c1cccc2ccc(S(C)(=O)=O)cc12 | CC(C)(C)c1cccc2c[c]c(S(C)(=O)=O)cc12 + [H] | 479 |
| ethynyl | C#Cc1cccc2ccc(S(C)(=O)=O)cc12 | C#Cc1cccc2c[c]c(S(C)(=O)=O)cc12 + [H] | 479 |
| acetoxy | CC(=O)Oc1cccc2ccc(S(C)(=O)=O)cc12 | CC(=O)Oc1cccc2c[c]c(S(C)(=O)=O)cc12 + [H] | 480 |
| mercapto | CS(=O)(=O)c1ccc2cccc(S)c2c1 | CS(=O)(=O)c1[c]cc2cccc(S)c2c1 + [H] | 480 |
| formyl | CS(=O)(=O)c1ccc2cccc(C=O)c2c1 | CS(=O)(=O)c1[c]cc2cccc(C=O)c2c1 + [H] | 480 |
| acetyl | CC(=O)c1cccc2ccc(S(C)(=O)=O)cc12 | CC(=O)c1cccc2c[c]c(S(C)(=O)=O)cc12 + [H] | 480 |
| carbamoyl | CS(=O)(=O)c1ccc2cccc(C(N)=O)c2c1 | CS(=O)(=O)c1[c]cc2cccc(C(N)=O)c2c1 + [H] | 481 |
| methylsulfonyl | CS(=O)(=O)c1ccc2cccc(S(C)(=O)=O)c2c1 | CS(=O)(=O)c1[c]cc2cccc(S(C)(=O)=O)c2c1 + [H] | 482 |

**Loss of hydrogen from the alcohol**

| substituent | molecule | product | reaction enthalpy (kJ/mol) |
| --- | --- | --- | --- |
| amino | NC(O)Cc1ccncc1 | NC(=O)Cc1ccncc1 + [H][H] | 13 |
| methoxy | COC(O)Cc1ccncc1 | COC(=O)Cc1ccncc1 + [H][H] | 15 |
| 2-furyl | OC(Cc1ccncc1)c1ccco1 | O=C(Cc1ccncc1)c1ccco1 + [H][H] | 58 |
| 4-cyanophenyl | N#Cc1ccc(C(O)Cc2ccncc2)cc1 | N#Cc1ccc(C(=O)Cc2ccncc2)cc1 + [H][H] | 65 |
| dimethylphosphino | CP(C)C(O)Cc1ccncc1 | CP(C)C(=O)Cc1ccncc1 + [H][H] | 66 |
| acetoxy | CC(=O)OC(O)Cc1ccncc1 | CC(=O)OC(=O)Cc1ccncc1 + [H][H] | 69 |
| H | OCCc1ccncc1 | O=CCc1ccncc1 + [H][H] | 79 |
| cyano | N#CC(O)Cc1ccncc1 | N#CC(=O)Cc1ccncc1 + [H][H] | 88 |